**Bonds broken and formed, computed (isolated molecules, 298.15 K, bond dissociation enthalpies in kcal/mol, ±0.6 kcal/mol)**

N#CCCc1cccc(C(F)(F)F)c1 + N (ammonia) → NCc1cccc(C(F)(F)F)c1 + CC#N (acetonitrile); broken C-C in N#CCCc1cccc(C(F)(F)F)c1 71.0, N-H in N (ammonia) 107.2; formed C-N in NCc1cccc(C(F)(F)F)c1 73.5, C-H in CC#N (acetonitrile) 96.3; ΔH 178.2 - 169.8 = 8.4 kcal/mol

N#CCCc1cccc(CO)c1 + [H][H] (hydrogen) → OCc1ccccc1 (benzyl alcohol) + CCC#N; broken C-C in N#CCCc1cccc(CO)c1 103.8, H-H in [H][H] (hydrogen) 104.1; formed C-H in OCc1ccccc1 (benzyl alcohol) 112.5, C-H in CCC#N 102.9; ΔH 207.9 - 215.4 = -7.5 kcal/mol

N#CCCc1cccc(Cc2ccccc2)c1 + C (methane) → CCCC#N + c1ccc(Cc2ccccc2)cc1 (benzylbenzene); broken C-C in N#CCCc1cccc(Cc2ccccc2)c1 104.9, C-H in C (methane) 104.7; formed C-C in CCCC#N 91.3, C-H in c1ccc(Cc2ccccc2)cc1 (benzylbenzene) 112.4; ΔH 209.6 - 203.7 = 5.9 kcal/mol